# Geometry (calculated, isolated molecules, Å, at the energy minimum)

16
C7H5F2NO
C 0.1825 -0.6742 -2.1091
C -0.2255 -1.9305 -0.0284
C 0.3416 2.9617 0.0671
H 0.5127 3.9189 -0.4015
F 0.6702 -1.4970 2.1258
H -0.0631 0.5520 1.0497
O -0.2756 -2.9702 -0.6443
C 0.0697 0.5527 -0.0235
H 0.4332 1.8530 -1.7260
H 0.2068 2.9453 1.1402
H -0.5843 -3.0187 1.7973
F -1.4836 -1.2343 1.8593
C -0.4204 -1.9892 1.4895
C 0.0121 -0.6276 -0.6858
C 0.2980 1.8314 -0.6525
N 0.3256 -0.6734 -3.2578

Structure: C=C/C=C(\C#N)C(=O)C(F)F